**Calculated bond strengths (isolated molecules, 298.15 K, from a machine-learned potential, ±0.6 kcal/mol)**

**C[Si](C)(C)C1CC1c1ccc(C#N)cc1**

bond: radicals formed; bond dissociation enthalpy (kcal/mol)
C-Si: methyl radical, [CH3] + C[Si](C)C1CC1c1ccc(C#N)cc1; 92.7
C-H: C[Si](C)(C)C1C[C]1c1ccc(C#N)cc1 + hydrogen atom, [H]; 95.1
C-Si: C[Si](C)C + N#Cc1ccc(C2[CH]C2)cc1; 100.3
C-H: [CH2][Si](C)(C)C1CC1c1ccc(C#N)cc1 + hydrogen atom, [H]; 101.2
C-H: C[Si](C)(C)[C]1CC1c1ccc(C#N)cc1 + hydrogen atom, [H]; 101.5
C-H: C[Si](C)(C)C1[CH]C1c1ccc(C#N)cc1 + hydrogen atom, [H]; 106.8
C-H: C[Si](C)(C)C1CC1c1[c]cc(C#N)cc1 + hydrogen atom, [H]; 112.7
C-C: C[Si](C)(C)C1[CH]C1 + N#Cc1cc[c]cc1; 113.1
C-H: C[Si](C)(C)C1CC1c1c[c]c(C#N)cc1 + hydrogen atom, [H]; 114.2
C-C: C[Si](C)(C)C1CC1c1cc[c]cc1 + [C]#N; 134.9

**(4-methylphenyl)cyclopropane, Cc1ccc(C2CC2)cc1**

C-H: [CH2]c1ccc(C2CC2)cc1 + hydrogen atom, [H]; 89.0
C-H: Cc1ccc([C]2CC2)cc1 + hydrogen atom, [H]; 97.5
C-C: methyl radical, [CH3] + [c]1ccc(C2CC2)cc1; 103.4
C-H: Cc1ccc(C2[CH]C2)cc1 + hydrogen atom, [H]; 108.1
C-H: Cc1c[c]c(C2CC2)cc1 + hydrogen atom, [H]; 111.9
C-H: Cc1[c]cc(C2CC2)cc1 + hydrogen atom, [H]; 112.2
C-C: Cc1cc[c]cc1 + [CH]1CC1; 112.6

**Cc1ccc(C2CC2Cc2ccccc2)cc1**

C-C: Cc1ccc(C2[CH]C2)cc1 + benzyl radical, [CH2]c1ccccc1; 86.2
C-H: Cc1ccc(C2CC2[CH]c2ccccc2)cc1 + hydrogen atom, [H]; 86.8
C-H: [CH2]c1ccc(C2CC2Cc2ccccc2)cc1 + hydrogen atom, [H]; 89.1
C-H: Cc1ccc([C]2CC2Cc2ccccc2)cc1 + hydrogen atom, [H]; 96.5
C-C: [CH2]C1CC1c1ccc(C)cc1 + phenyl radical, [c]1ccccc1; 99.6
C-C: methyl radical, [CH3] + [c]1ccc(C2CC2Cc2ccccc2)cc1; 103.3
C-H: Cc1ccc(C2C[C]2Cc2ccccc2)cc1 + hydrogen atom, [H]; 105.5
C-H: Cc1ccc(C2[CH]C2Cc2ccccc2)cc1 + hydrogen atom, [H]; 107.6
C-H: Cc1c[c]c(C2CC2Cc2ccccc2)cc1 + hydrogen atom, [H]; 112.0
C-H: Cc1[c]cc(C2CC2Cc2ccccc2)cc1 + hydrogen atom, [H]; 112.3
C-H: Cc1ccc(C2CC2Cc2c[c]ccc2)cc1 + hydrogen atom, [H]; 112.4
C-H: Cc1ccc(C2CC2Cc2[c]cccc2)cc1 + hydrogen atom, [H]; 112.6
C-H: Cc1ccc(C2CC2Cc2cc[c]cc2)cc1 + hydrogen atom, [H]; 112.7
C-C: Cc1cc[c]cc1 + [CH]1CC1Cc1ccccc1; 113.2